Calculated reaction energies (gas phase, 298.15 K, ±3 kJ/mol)

| reaction | type | heat of reaction (kJ/mol) |
| --- | --- | --- |
| C#CC(C)(C)C[N+](=O)[O-] + C ⇌ C#CC(C)C[N+](=O)[O-] + CC | exchange of groups with methane | 17.0 |
| C#CC(C)(C)C[N+](=O)[O-] + 3 [H][H] ⇌ C#CC(C)(C)CN + 2 O | reduction of the nitro group with hydrogen | -440.0 |
| NC1CCNCS1 + ClCl ⇌ NC1CC(Cl)NCS1 + Cl | chlorination of a saturated carbon | -139.0 |
| NC1CCNCS1 + ClCl ⇌ NC1SCNCC1Cl + Cl | chlorination of a saturated carbon | -129.5 |
| CSC1C=CCCC1C(C)=O + ClCl ⇌ CSC1C=CCCC1C(=O)CCl + Cl | chlorination of a saturated carbon | -107.7 |
| CSC1C=CCCC1C(C)=O + BrBr ⇌ CSC1C(C(C)=O)CCC(Br)C1Br | addition of bromine to the C=C bond | -118.4 |
| CC(C)c1ccon1 + ClCl ⇌ CC(CCl)c1ccon1 + Cl | chlorination of a saturated carbon | -117.3 |
| CC(C)c1ccon1 + O[N+](=O)[O-] ⇌ CC(C)c1cc([N+](=O)[O-])on1 + O | nitration of the aromatic ring with nitric acid | -90.3 |
| O=CC1CCN(C(=O)O)C(=O)C1 + ClCl ⇌ O=CC1CC(=O)N(C(=O)O)CC1Cl + Cl | chlorination of a saturated carbon | -116.8 |
| O=CC1CCN(C(=O)O)C(=O)C1 + CN ⇌ CN=CC1CCN(C(=O)O)C(=O)C1 + O | imine formation with methylamine | -25.2 |
| COCC(F)[Si](C)(C)C + ClCl ⇌ C[Si](C)(C)C(F)COCCl + Cl | chlorination of a saturated carbon | -133.4 |
| COCC(F)[Si](C)(C)C + C ⇌ CC(F)[Si](C)(C)C + COC | exchange of groups with methane | 22.5 |